Proton affinities, computed (isolated molecules, 298.15 K, from a machine-learned potential, ±0.02 eV)

NCc1cccc(C(=O)NCBr)c1:

ion formed: atom | proton affinity (eV)
- [NH3+]Cc1cccc(C(=O)NCBr)c1: N | 9.471
- NCc1cccc(C(=[OH+])NCBr)c1: O | 9.289

NCc1cccc(C(=O)NCC2CC2)c1:

- NCc1cccc(C(=[OH+])NCC2CC2)c1: O | 9.745
- [NH3+]Cc1cccc(C(=O)NCC2CC2)c1: N | 9.636

NCc1cccc(C(=O)NCCO)c1:

- NCc1cccc(C(=[OH+])NCCO)c1: O | 9.829
- [NH3+]Cc1cccc(C(=O)NCCO)c1: N | 9.603

NCc1cccc(C(=O)NCO)c1:

- [NH3+]Cc1cccc(C(=O)NCO)c1: N | 9.491
- NCc1cccc(C(=[OH+])NCO)c1: O | 9.345